Isomers of C5H6O3 (calculated, gas phase, 298.15 K, ±0.18 kcal/mol)

isomer: relative enthalpy (kcal/mol)
- CC(=O)O/C=C\C=O: 1.5
- CC(=O)O/C=C/C=O: 0.0